Computed isomers (isolated molecules, 298.15 K)

**C12H11NO2 (±1 kJ/mol)**

isomer	relative enthalpy (kJ/mol)
C=C[C@H](C#N)O/C=C/Oc1ccccc1	2.4
C=C[C@H](C#N)O/C=C\Oc1ccccc1	0.0

**C17H32F2N4O (±1.4 kJ/mol)**

isomer	relative enthalpy (kJ/mol)
CCOCN(C)[C@H]1CC[C@H]2CC[C@@H]3NCN(C)[C@H]3C[C@]2(C(F)F)N1	28.1
CCOCN(C)[C@H]1CC[C@H]2CC[C@H]3NCN(C)[C@H]3C[C@]2(C(F)F)N1	26.1
CCOCN(C)[C@H]1CC[C@H]2CC[C@H]3NCN(C)[C@@H]3C[C@@]2(C(F)F)N1	12.7
CCOCN(C)[C@H]1CC[C@H]2CC[C@H]3NCN(C)[C@H]3C[C@@]2(C(F)F)N1	0.0

**C11H9F3O (±1 kJ/mol)**

isomer	relative enthalpy (kJ/mol)
C=C/C=C\c1cccc(OC(F)(F)F)c1	11.2
C=C/C=C/c1cccc(OC(F)(F)F)c1	0.0

**C7H5FN2 (±1.9 kJ/mol)**

isomer	relative enthalpy (kJ/mol)
C#Cn1cc(C=C)nc1F	310.0
[N-]=[N+]=Cc1ccc(F)cc1	182.7
N#CNc1ccc(F)cc1	84.8
N#CNc1ccccc1F	83.3
N#Cc1cccnc1CF	82.7
Fc1nccc2c[nH]cc12	44.7
Fc1cccc2[nH]cnc12	12.0
Fc1ccc2nc[nH]c2c1	4.2
Fc1nc2ccccc2[nH]1	0.0

**C5H6Cl2O2 (±0.8 kJ/mol)**

isomer	relative enthalpy (kJ/mol)
O=C(/C=C(/O)CCl)CCl	30.6
O=C(/C=C(\O)CCl)CCl	0.0

**C11H23NSi (±1 kJ/mol)**

isomer	relative enthalpy (kJ/mol)
C[Si](C)(C)[C@H]1CC[C@H]2CCC[C@@H]2N1	28.7
C[Si](C)(C)[C@H]1CC[C@@H]2CCC[C@@H]2N1	4.8
C[Si](C)(C)[C@H]1CC[C@H]2CCC[C@H]2N1	2.1
C[Si](C)(C)[C@H]1CC[C@@H]2CCC[C@H]2N1	0.0

**C6H15N3 (±0.8 kJ/mol)**

isomer	relative enthalpy (kJ/mol)
CN(C)[C@H]1C[N@]1N(C)C	0.0
CN(C)[C@H]1C[N@@]1N(C)C	0.0

**C18H26N3OP (±1.4 kJ/mol)**

isomer	relative enthalpy (kJ/mol)
C#C[C@]1(O)CCC[C@H](/N=N\c2ccccc2[P@@](C)CN(C)C)C1	36.8
C#C[C@]1(O)CCC[C@@H](/N=N/c2ccccc2[P@](C)CN(C)C)C1	7.5
C#C[C@]1(O)CCC[C@H](/N=N/c2ccccc2[P@](C)CN(C)C)C1	0.0